Bond lengths and angles (calculated, isolated molecules, atoms numbered as in the SMILES, hydrogens last)

CCN(C)[C@]1([Si](C)(C)CS(N)(=O)=O)CC[C@]2(C)CC[C@H](OC)[C@@H]2C1:

bond: length (Å)
C1-C2: 1.520
C2-N3: 1.476
N3-C4: 1.460
N3-C5: 1.501
C5-Si6: 1.945
Si6-C7: 1.869
Si6-C8: 1.875
Si6-C9: 1.913
C9-S10: 1.760
S10-N11: 1.636
S10=O12: 1.430
S10=O13: 1.439
C5-C14: 1.544
C14-C15: 1.528
C15-C16: 1.528
C16-C17: 1.530
C16-C18: 1.542
C18-C19: 1.544
C19-C20: 1.547
C20-O21: 1.413
O21-C22: 1.409
C20-C23: 1.530
C23-C24: 1.529
C24-C5: 1.541
C23-C16: 1.539

angle: value (degrees)
C1-C2-N3: 111.0
C2-N3-C4: 107.0
C2-N3-C5: 115.5
C4-N3-C5: 114.2
N3-C5-Si6: 109.7
N3-C5-C14: 107.1
N3-C5-C24: 110.5
Si6-C5-C14: 111.2
Si6-C5-C24: 109.0
C14-C5-C24: 109.3
C5-Si6-C7: 115.1
C5-Si6-C8: 110.6
C5-Si6-C9: 116.3
C7-Si6-C8: 106.3

C=C[C@H](CF)OC#N:

bond: length (Å)
C1=C2: 1.331
C2-C3: 1.491
C3-C4: 1.509
C4-F5: 1.377
C3-O6: 1.471
O6-C7: 1.289
C7#N8: 1.161

angle: value (degrees)
C1-C2-C3: 122.5
C2-C3-C4: 112.0
C2-C3-O6: 110.7
C4-C3-O6: 109.5
C3-C4-F5: 109.9
C3-O6-C7: 114.1
O6-C7-N8: 179.8

CO[C@H]1CCC[C@H](Br)C1:

bond: length (Å)
C1-O2: 1.409
O2-C3: 1.420
C3-C4: 1.526
C4-C5: 1.524
C5-C6: 1.529
C6-C7: 1.516
C7-Br8: 1.958
C7-C9: 1.517
C9-C3: 1.523

angle: value (degrees)
C1-O2-C3: 113.6
O2-C3-C4: 112.3
O2-C3-C9: 106.2
C4-C3-C9: 110.7
C3-C4-C5: 111.0
C4-C5-C6: 110.9
C5-C6-C7: 109.8
C6-C7-Br8: 109.7
C6-C7-C9: 112.1
Br8-C7-C9: 109.2
C7-C9-C3: 110.2

C=CCC(CC(=O)OC)(OC)OC:

bond: length (Å)
C1=C2: 1.332
C2-C3: 1.495
C3-C4: 1.531
C4-C5: 1.535
C5-C6: 1.503
C6=O7: 1.204
C6-O8: 1.346
O8-C9: 1.432
C4-O10: 1.405
O10-C11: 1.422
C4-O12: 1.409
O12-C13: 1.418

angle: value (degrees)
C1-C2-C3: 124.0
C2-C3-C4: 114.5
C3-C4-C5: 113.6
C3-C4-O10: 103.8
C3-C4-O12: 112.9
C5-C4-O10: 112.6
C5-C4-O12: 102.6
O10-C4-O12: 111.7
C4-C5-C6: 113.1
C5-C6-O7: 125.2
C5-C6-O8: 111.6
O7-C6-O8: 123.2
C6-O8-C9: 114.4
C4-O10-C11: 115.8